Geometry (calculated, gas phase, Å, at the energy minimum)

35
C14H19NS
C 0.791 -0.540 2.383
H 0.228 -1.434 2.656
H -0.581 -1.694 -5.252
C -1.928 -2.186 -2.199
C 0.836 0.431 3.572
C -0.741 1.221 -1.614
C 0.943 0.198 -0.007
H -1.793 -3.446 -3.931
H 0.652 2.275 1.627
C 0.683 1.278 -1.045
S 2.646 0.266 0.629
C -0.209 1.631 1.818
H -1.469 1.349 -0.815
C 2.181 -0.953 1.884
H -1.090 2.104 1.385
H 2.925 -0.958 2.679
H 0.831 -0.781 -0.480
C -1.034 -0.078 -2.309
H 2.163 -1.939 1.419
H 0.855 2.262 -0.608
H 1.399 1.163 -1.862
H -0.248 2.313 3.906
N -1.680 -1.015 -1.603
H 1.776 0.989 3.541
C -1.556 -2.484 -3.502
C -0.619 -0.293 -3.625
H -0.893 -0.252 1.005
H -2.456 -2.917 -1.600
C -0.884 -1.511 -4.231
C -0.318 1.396 3.321
H 0.781 -0.082 4.531
C 0.056 0.232 1.243
H -0.869 2.044 -2.319
H -0.104 0.494 -4.159
H -1.271 0.917 3.559

Structure: c1ccc(CC[C@H]2SC[C@H]3CCC[C@H]32)nc1